Tautomeric equilibria (computed, isolated molecules, 298.15 K, ±0.5 kcal/mol)

| tautomer A | tautomer B | ΔH (A to B) (kcal/mol) | ΔG (A to B) (kcal/mol) |
| --- | --- | --- | --- |
| C=C(O)OC1CCN(N)C1 | CC(=O)OC1CCN(N)C1 | -25.8 | -26.6 |
| C=C(O)OC1CCN(S(C)(=O)=O)C1 | CC(=O)OC1CCN(S(C)(=O)=O)C1 | -26.8 | -27.4 |
| C=C(O)OC1CCN(c2ccccc2)C1 | CC(=O)OC1CCN(c2ccccc2)C1 | -26.1 | -26.8 |
| CC(=O)ON1CCC(=C(C)O)C1 | CC(=O)ON1CCC(C(C)=O)C1 | -9.4 | -9.8 |
| C=C(O)C1CCN(OC(C)=O)C1 | CC(=O)ON1CCC(C(C)=O)C1 | -9.2 | -10.1 |
| C=C(O)ON1CCC(=C(C)O)C1 | CC(=O)ON1CCC(C(C)=O)C1 | -32.0 | -33.0 |
| C=C(O)ON1CCC(C(=C)O)C1 | CC(=O)ON1CCC(C(C)=O)C1 | -31.8 | -34.0 |
| C=C(O)ON1CCC(C(F)(F)F)C1 | CC(=O)ON1CCC(C(F)(F)F)C1 | -22.0 | -22.8 |
| C=C(O)ON1CCC(C(=N)O)C1 | CC(=O)ON1CCC(C(N)=O)C1 | -35.9 | -36.9 |
| C=C(O)ON1CCC(C(N)=O)C1 | CC(=O)ON1CCC(C(N)=O)C1 | -23.6 | -24.0 |
| CC(=O)ON1CCC(C(=N)O)C1 | CC(=O)ON1CCC(C(N)=O)C1 | -15.0 | -15.7 |
| C=C(O)ON1CCC(=C(N)O)C1 | CC(=O)ON1CCC(C(N)=O)C1 | -47.9 | -48.2 |